# Conformers of COc1cc(CO)cnn1, computed (isolated molecules, atoms numbered as in the SMILES, hydrogens last, from a machine-learned potential, ±0.4 kJ/mol)

{"conformer": "1", "shape": "C1-O2-C3-C4 -180°; C4-C5-C6-O7 -15°; C5-C6-O7-H17 -68°", "delta_e_kj_per_mol": 0.0}
{"conformer": "2", "shape": "C1-O2-C3-C4 -179°; C4-C5-C6-O7 0°; C5-C6-O7-H17 179°", "delta_e_kj_per_mol": 0.2}
{"conformer": "3", "shape": "C1-O2-C3-C4 180°; C4-C5-C6-O7 133°; C5-C6-O7-H17 -61°", "delta_e_kj_per_mol": 1.4}
{"conformer": "4", "shape": "C1-O2-C3-C4 -179°; C4-C5-C6-O7 158°; C5-C6-O7-H17 175°", "delta_e_kj_per_mol": 4.5}
{"conformer": "5", "shape": "C1-O2-C3-C4 0°; C4-C5-C6-O7 -25°; C5-C6-O7-H17 -70°", "delta_e_kj_per_mol": 20.7}